Conformers, computed (isolated molecules, atoms numbered as in the SMILES, hydrogens last, ±0.1 kcal/mol):

O=CN(CCCl)CCCO:

| conformer | shape | energy above the lowest (kcal/mol) |
| --- | --- | --- |
| 1 | O1-C2-N3-C4 180°; C2-N3-C4-C5 98°; N3-C4-C5-Cl6 177°; C2-N3-C7-C8 93°; N3-C7-C8-C9 -63°; hydrogen bond O10-H···O1 1.94 Å | 0.00 |
| 2 | O1-C2-N3-C4 178°; C2-N3-C4-C5 98°; N3-C4-C5-Cl6 176°; C2-N3-C7-C8 96°; N3-C7-C8-C9 -84°; hydrogen bond O10-H···O1 1.92 Å | 2.31 |
| 3 | O1-C2-N3-C4 -1°; C2-N3-C4-C5 76°; N3-C4-C5-Cl6 64°; C2-N3-C7-C8 102°; N3-C7-C8-C9 -64° | 2.65 |
| 4 | O1-C2-N3-C4 2°; C2-N3-C4-C5 -76°; N3-C4-C5-Cl6 -179°; C2-N3-C7-C8 109°; N3-C7-C8-C9 -61° | 2.71 |
| 5 | O1-C2-N3-C4 -178°; C2-N3-C4-C5 102°; N3-C4-C5-Cl6 -65°; C2-N3-C7-C8 78°; N3-C7-C8-C9 56° | 2.73 |

CC(C)(C)[C@@H]1CO[C@@H](C2CC2)C1:

| conformer | shape | energy above the lowest (kcal/mol) |
| --- | --- | --- |
| 1 | C1-C2-C5-C6 -57°; O7-C8-C9-C10 -85° | 0.00 |
| 2 | C1-C2-C5-C6 -60°; O7-C8-C9-C10 -37° | 0.48 |
| 3 | C1-C2-C5-C6 -59°; O7-C8-C9-C10 -148° | 0.72 |
| 4 | C1-C2-C5-C6 176°; O7-C8-C9-C10 95° | 1.14 |
| 5 | C1-C2-C5-C6 61°; O7-C8-C9-C10 93° | 1.52 |